Electron affinities of radicals, computed (gas phase, 298.15 K, ±0.02 eV):

radical	anion	electron affinity (eV)
CC(C)C1CCCC(C[NH])C1	CC(C)C1CCCC(C[NH-])C1	0.790
CC(C)(C)O[N]C1CC(N)C1Oc1cc(C(F)F)cnn1	CC(C)(C)O[N-]C1CC(N)C1Oc1cc(C(F)F)cnn1	1.271
CC(C)(C)ONC1CC([NH])C1Oc1cc(C(F)F)cnn1	CC(C)(C)ONC1CC([NH-])C1Oc1cc(C(F)F)cnn1	1.584
[CH2]C(=O)Nc1cc(C(F)(F)F)on1	[CH2-]C(=O)Nc1cc(C(F)(F)F)on1	2.438
[O]OC(=O)C[SiH3]	O=C(C[SiH3])O[O-]	2.554
CN(C)C([O])Cc1ccc(C(F)(F)F)cc1	CN(C)C([O-])Cc1ccc(C(F)(F)F)cc1	2.715
O=C([CH][SiH3])OO	O=C([CH-][SiH3])OO	2.812
CC(=O)[N]c1cc(C(F)(F)F)on1	CC(=O)[N-]c1cc(C(F)(F)F)on1	3.543
[NH]C(=O)c1cnns1	[NH-]C(=O)c1cnns1	3.725
C=C(C)COS([O])(=O)=O	C=C(C)COS(=O)(=O)[O-]	4.817